**Calculated bond lengths and angles (gas phase, atoms numbered as in the SMILES, hydrogens last)**

CC(=O)Oc1ccc(S(C)(=O)=O)nc1:

bond	length (Å)
C1-C2	1.495
C2=O3	1.196
C2-O4	1.373
O4-C5	1.383
C5:C6	1.382
C6:C7	1.390
C7:C8	1.385
C8-S9	1.783
S9-C10	1.762
S9=O11	1.435
S9=O12	1.431
C8:N13	1.331
N13:C14	1.329
C14:C5	1.393

angle	value (degrees)
C1-C2-O3	126.9
C1-C2-O4	109.9
O3-C2-O4	123.3
C2-O4-C5	117.6
O4-C5-C6	118.2
O4-C5-C14	121.5
C6-C5-C14	120.2
C5-C6-C7	118.1
C6-C7-C8	117.4
C7-C8-S9	119.3
C7-C8-N13	125.1
S9-C8-N13	115.6
C8-S9-C10	102.8
C8-S9-O11	106.7

N[C@@H]([SiH3])C(=O)O:

bond	length (Å)
N1-C2	1.456
C2-Si3	1.898
C2-C4	1.503
C4=O5	1.204
C4-O6	1.350

angle	value (degrees)
N1-C2-Si3	106.5
N1-C2-C4	114.4
Si3-C2-C4	112.5
C2-C4-O5	125.2
C2-C4-O6	112.0
O5-C4-O6	122.8

C/N=C(/CO)C(F)(F)F:

bond	length (Å)
C1-N2	1.451
N2=C3	1.263
C3-C4	1.508
C4-O5	1.396
C3-C6	1.524
C6-F7	1.334
C6-F8	1.336
C6-F9	1.336

angle	value (degrees)
C1-N2-C3	123.7
N2-C3-C4	118.5
N2-C3-C6	125.0
C4-C3-C6	116.4
C3-C4-O5	111.2
C3-C6-F7	111.0
C3-C6-F8	111.5
C3-C6-F9	111.7
F7-C6-F8	107.4
F7-C6-F9	107.4
F8-C6-F9	107.7